A distorted molecule: calculated positions (nm) and forces (kJ/mol/nm, ±9); atoms in the order of the SMILES, hydrogens last

**OB(O)[C@@H]1CCOO1**

Energy above the relaxed shape: 16.3 kJ/mol

atom,x (nm),y (nm),z (nm),Fx (kJ/mol/nm),Fy (kJ/mol/nm),Fz (kJ/mol/nm)
O1,-0.1384,0.1625,0.1172,-197,520,-401
B2,-0.1053,0.0314,0.1212,41,496,50
O3,-0.1087,-0.0308,0.2401,419,-1380,-418
C4,-0.0555,-0.0459,-0.0057,1046,1897,189
C5,0.0980,-0.0613,-0.0118,568,843,508
C6,0.1279,-0.0158,-0.1567,-341,1186,1040
O7,0.0010,-0.0139,-0.2217,435,-79,-182
O8,-0.0861,0.0373,-0.1182,-94,-158,108
H9,-0.1377,0.1990,0.0278,70,-183,253
H10,-0.1387,0.0223,0.3110,-371,783,846
H11,-0.1006,-0.1387,-0.0149,-886,-1816,-413
H12,0.1549,0.0004,0.0640,-727,-473,-858
H13,0.1266,-0.1633,0.0055,74,-482,7
H14,0.1913,-0.0833,-0.2084,358,-593,-598
H15,0.1741,0.0856,-0.1557,-396,-561,-130